Calculated geometry and vibrations (isolated molecules, Å, at the energy minimum):

**Cc1c(NC(=O)c2nc(C(F)F)no2)ccc(C=O)c1C(=O)O, C13H9F2N3O5**

Harmonic vibrations (cm^-1): 17, 26, 40, 43, 48, 72, 92, 107, 122, 135, 162, 176, 187, 196, 201, 218, 235, 274, 304, 322, 370, 386, 400, 448, 454, 476, 522, 532, 569, 586, 597, 624, 649, 654, 657, 698, 748, 765, 773, 792, 807, 827, 856, 884, 902, 951, 985, 1016, 1018, 1031, 1047, 1054, 1066, 1129, 1153, 1156, 1185, 1218, 1230, 1258, 1297, 1344, 1358, 1378, 1383, 1385, 1424, 1427, 1428, 1471, 1491, 1499, 1528, 1564, 1590, 1609, 1639, 1649, 1755, 1779, 1815, 2941, 3029, 3088, 3130, 3157, 3182, 3256, 3584, 3757
Zero-point energy: 576.5 kJ/mol
Entropy at 298.15 K (vibrations below 60 cm^-1 counted as 60): 628.7 J/(mol K)
Rotational constants (GHz): 0.552, 0.107, 0.093

32
Cc1c(NC(=O)c2nc(C(F)F)no2)ccc(C=O)c1C(=O)O
C -1.123 -1.461 0.096
C -1.296 -0.119 -0.560
C -0.268 0.844 -0.472
N 0.878 0.471 0.245
C 1.972 1.227 0.528
O 2.196 2.370 0.204
C 2.952 0.442 1.349
N 2.837 -0.790 1.735
C 4.001 -0.958 2.437
C 4.396 -2.229 3.117
F 4.473 -3.221 2.204
F 3.449 -2.570 4.016
N 4.773 0.091 2.481
O 4.071 1.040 1.747
C -0.392 2.097 -1.065
C -1.557 2.398 -1.755
C -2.587 1.473 -1.862
C -3.813 1.861 -2.583
O -4.796 1.163 -2.689
C -2.448 0.214 -1.262
C -3.557 -0.793 -1.339
O -4.332 -1.013 -0.448
O -3.521 -1.486 -2.488
H -0.980 -1.355 1.173
H -1.993 -2.093 -0.048
H -0.258 -1.991 -0.310
H 0.902 -0.462 0.628
H 5.354 -2.130 3.622
H 0.407 2.814 -0.979
H -1.670 3.371 -2.214
H -3.782 2.869 -3.032
H -4.287 -2.075 -2.476

**NC(=O)c1ccc2c(Cl)ccc(/C=N/O)c2c1OC(F)(F)F, C13H8ClF3N2O3**

Harmonic vibrations (cm^-1): 30, 38, 59, 66, 70, 74, 104, 123, 160, 178, 205, 217, 239, 258, 289, 299, 320, 359, 365, 374, 390, 417, 439, 466, 488, 497, 515, 543, 562, 572, 594, 613, 626, 648, 655, 688, 704, 734, 764, 792, 828, 852, 859, 866, 906, 934, 958, 972, 992, 1001, 1051, 1109, 1121, 1167, 1185, 1211, 1223, 1231, 1236, 1268, 1292, 1300, 1340, 1349, 1386, 1405, 1436, 1449, 1494, 1536, 1613, 1625, 1630, 1662, 1676, 1756, 3164, 3207, 3215, 3219, 3229, 3601, 3739, 3841
Zero-point energy: 524.4 kJ/mol
Entropy at 298.15 K (vibrations below 60 cm^-1 counted as 60): 596.6 J/(mol K)
Rotational constants (GHz): 0.320, 0.240, 0.151

30
NC(=O)c1ccc2c(Cl)ccc(/C=N/O)c2c1OC(F)(F)F
N 2.292 -1.492 2.593
C 1.088 -1.028 3.008
O 0.661 -1.224 4.130
C 0.322 -0.145 2.056
C -0.484 0.844 2.661
C -1.227 1.701 1.902
C -1.180 1.649 0.488
C -1.954 2.527 -0.317
Cl -2.985 3.695 0.432
C -1.904 2.478 -1.682
C -1.031 1.575 -2.308
C -0.250 0.696 -1.590
C 0.711 -0.128 -2.343
N 0.357 -0.607 -3.472
O 1.430 -1.273 -4.072
C -0.349 0.689 -0.161
C 0.332 -0.232 0.685
O 1.053 -1.271 0.077
C 0.378 -2.443 -0.087
F 1.179 -3.259 -0.742
F 0.054 -3.002 1.074
F -0.744 -2.285 -0.776
H 2.549 -1.466 1.625
H 2.761 -2.134 3.206
H -0.508 0.877 3.740
H -1.860 2.435 2.375
H -2.506 3.155 -2.269
H -0.940 1.581 -3.384
H 1.716 -0.290 -1.974
H 1.038 -1.622 -4.875

**N#C[C@H](CCl)c1ccncc1, C8H7ClN2**

Harmonic vibrations (cm^-1): 35, 71, 111, 135, 158, 234, 332, 351, 382, 421, 496, 571, 619, 676, 755, 783, 798, 828, 883, 952, 980, 996, 1005, 1011, 1059, 1094, 1110, 1180, 1222, 1244, 1256, 1283, 1334, 1344, 1382, 1448, 1488, 1532, 1616, 1646, 2294, 3076, 3097, 3164, 3177, 3178, 3193, 3201
Zero-point energy: 354.1 kJ/mol
Entropy at 298.15 K (vibrations below 60 cm^-1 counted as 60): 416.2 J/(mol K)
Rotational constants (GHz): 1.193, 0.791, 0.539

18
N#C[C@H](CCl)c1ccncc1
N -3.328 0.845 0.223
C -2.183 1.000 0.179
C -0.734 1.204 0.069
C -0.454 1.798 -1.318
Cl 1.245 2.290 -1.461
C 0.022 -0.083 0.310
C -0.435 -1.297 -0.191
C 0.326 -2.438 0.025
N 1.483 -2.444 0.692
C 1.910 -1.274 1.168
C 1.223 -0.076 1.007
H -0.443 1.940 0.821
H -0.653 1.065 -2.094
H -1.064 2.681 -1.482
H -1.374 -1.364 -0.724
H -0.012 -3.395 -0.349
H 2.848 -1.293 1.707
H 1.624 0.841 1.416

**c1cc(-c2ccncc2)cc(-c2ccco2)c1, C15H11NO**

Harmonic vibrations (cm^-1): 26, 47, 68, 92, 116, 162, 257, 274, 280, 346, 376, 388, 442, 475, 537, 599, 604, 621, 674, 685, 691, 706, 747, 758, 799, 804, 817, 843, 880, 886, 900, 923, 926, 933, 982, 994, 1004, 1007, 1015, 1032, 1058, 1084, 1092, 1105, 1108, 1124, 1189, 1194, 1243, 1249, 1256, 1280, 1307, 1343, 1351, 1358, 1414, 1436, 1456, 1516, 1540, 1542, 1597, 1622, 1634, 1648, 1662, 3172, 3174, 3184, 3194, 3198, 3200, 3206, 3207, 3260, 3270, 3293
Zero-point energy: 577.1 kJ/mol
Entropy at 298.15 K (vibrations below 60 cm^-1 counted as 60): 476.1 J/(mol K)
Rotational constants (GHz): 1.079, 0.244, 0.203

28
c1cc(-c2ccncc2)cc(-c2ccco2)c1
C 2.603 -0.298 0.667
C 1.832 -1.255 0.016
C 0.492 -0.996 -0.275
C -0.335 -2.005 -0.968
C -1.679 -2.193 -0.648
C -2.414 -3.151 -1.334
N -1.914 -3.924 -2.302
C -0.626 -3.740 -2.604
C 0.193 -2.811 -1.977
C -0.059 0.231 0.093
C 0.710 1.197 0.743
C 0.129 2.479 1.116
C 0.624 3.580 1.749
C -0.448 4.520 1.827
C -1.512 3.924 1.237
O -1.181 2.681 0.798
C 2.051 0.921 1.029
H 3.637 -0.508 0.898
H 2.264 -2.211 -0.244
H -2.146 -1.617 0.138
H -3.457 -3.310 -1.091
H -0.231 -4.365 -3.395
H 1.222 -2.702 -2.290
H -1.089 0.451 -0.147
H 1.627 3.707 2.116
H -0.428 5.504 2.261
H -2.524 4.232 1.055
H 2.658 1.660 1.532

**COC(=O)/C=C/C=C\c1ccccc1, C12H12O2**

Harmonic vibrations (cm^-1): 32, 36, 58, 90, 122, 156, 188, 192, 238, 261, 303, 354, 406, 418, 462, 512, 529, 626, 686, 711, 718, 742, 766, 797, 832, 862, 888, 941, 941, 985, 993, 1007, 1016, 1036, 1049, 1053, 1099, 1111, 1173, 1186, 1193, 1201, 1220, 1226, 1266, 1304, 1327, 1340, 1358, 1445, 1477, 1482, 1496, 1508, 1531, 1619, 1643, 1654, 1685, 1775, 3064, 3146, 3149, 3168, 3175, 3178, 3184, 3187, 3193, 3196, 3201, 3210
Zero-point energy: 552.5 kJ/mol
Entropy at 298.15 K (vibrations below 60 cm^-1 counted as 60): 481.0 J/(mol K)
Rotational constants (GHz): 1.651, 0.269, 0.239

26
COC(=O)/C=C/C=C\c1ccccc1
C 3.320 1.953 -3.715
O 1.948 2.040 -3.320
C 1.647 1.345 -2.208
O 2.459 0.698 -1.590
C 0.220 1.485 -1.870
C -0.276 0.879 -0.779
C -1.661 0.988 -0.373
C -2.238 0.325 0.650
C -1.627 -0.703 1.503
C -1.937 -0.722 2.868
C -1.375 -1.670 3.712
C -0.507 -2.631 3.202
C -0.214 -2.641 1.843
C -0.771 -1.688 0.999
H 3.411 2.579 -4.595
H 3.966 2.310 -2.918
H 3.580 0.923 -3.947
H -0.395 2.079 -2.531
H 0.408 0.305 -0.168
H -2.268 1.698 -0.921
H -3.262 0.583 0.895
H -2.615 0.022 3.266
H -1.616 -1.662 4.766
H -0.074 -3.374 3.857
H 0.442 -3.397 1.436
H -0.563 -1.724 -0.061

**COC(=O)/C=C\C=C/c1ccccc1, C12H12O2**

Harmonic vibrations (cm^-1): 27, 43, 46, 92, 121, 155, 177, 199, 232, 269, 340, 370, 410, 427, 475, 527, 561, 626, 681, 711, 716, 759, 782, 804, 833, 849, 864, 911, 942, 991, 1005, 1007, 1017, 1033, 1043, 1050, 1081, 1104, 1173, 1186, 1198, 1202, 1216, 1229, 1254, 1281, 1328, 1357, 1395, 1464, 1477, 1489, 1496, 1508, 1531, 1617, 1635, 1652, 1678, 1769, 3065, 3146, 3153, 3169, 3175, 3179, 3183, 3192, 3200, 3207, 3209, 3220
Zero-point energy: 553.3 kJ/mol
Entropy at 298.15 K (vibrations below 60 cm^-1 counted as 60): 478.2 J/(mol K)
Rotational constants (GHz): 2.568, 0.239, 0.224

26
COC(=O)/C=C\C=C/c1ccccc1
C 0.579 -5.274 -1.700
O 0.971 -3.904 -1.815
C 0.373 -3.080 -0.932
O -0.430 -3.469 -0.116
C 0.851 -1.700 -1.126
C 0.497 -0.643 -0.370
C -0.364 -0.658 0.796
C -0.780 0.446 1.450
C -0.560 1.850 1.076
C -0.289 2.784 2.082
C -0.071 4.120 1.776
C -0.142 4.552 0.455
C -0.441 3.641 -0.551
C -0.652 2.301 -0.245
H -0.489 -5.378 -1.877
H 0.811 -5.652 -0.708
H 1.146 -5.803 -2.456
H 1.545 -1.563 -1.943
H 0.934 0.312 -0.637
H -0.647 -1.625 1.181
H -1.328 0.295 2.374
H -0.239 2.451 3.111
H 0.149 4.824 2.566
H 0.021 5.593 0.215
H -0.523 3.974 -1.576
H -0.921 1.606 -1.028